Calculated conformers (gas phase, atoms numbered as in the SMILES, hydrogens last, ±0.1 kcal/mol)

COc1ccc(NS(=O)(=O)[C@H]2CCNC2)cc1:

| conformer | shape | energy above the lowest (kcal/mol) |
| --- | --- | --- |
| 1 | C1-O2-C3-C4 180°; C5-C6-N7-S8 122°; C6-N7-S8-O9 62°; N7-S8-C11-C12 -174° | 0.00 |
| 2 | C1-O2-C3-C4 1°; C5-C6-N7-S8 124°; C6-N7-S8-O9 -167°; N7-S8-C11-C12 -173° | 0.15 |
| 3 | C1-O2-C3-C4 -180°; C5-C6-N7-S8 -119°; C6-N7-S8-O9 -57°; N7-S8-C11-C12 175° | 0.74 |
| 4 | C1-O2-C3-C4 -1°; C5-C6-N7-S8 113°; C6-N7-S8-O9 53°; N7-S8-C11-C12 72° | 0.97 |
| 5 | C1-O2-C3-C4 178°; C5-C6-N7-S8 -124°; C6-N7-S8-O9 -60°; N7-S8-C11-C12 60° | 1.32 |

COc1ccc(NS(=O)(=O)c2nnon2)c(CN)c1:

| conformer | shape | energy above the lowest (kcal/mol) |
| --- | --- | --- |
| 1 | C1-O2-C3-C4 -1°; C5-C6-N7-S8 59°; C6-N7-S8-O9 -52°; N7-S8-C11-N12 60°; C6-C16-C17-N18 -52°; hydrogen bond N7-H···N18 1.97 Å | 0.00 |
| 2 | C1-O2-C3-C4 1°; C5-C6-N7-S8 21°; C6-N7-S8-O9 -56°; N7-S8-C11-N12 52°; C6-C16-C17-N18 52°; hydrogen bond N7-H···N18 1.87 Å | 1.18 |
| 3 | C1-O2-C3-C4 179°; C5-C6-N7-S8 13°; C6-N7-S8-O9 -53°; N7-S8-C11-N12 58°; C6-C16-C17-N18 53°; hydrogen bond N7-H···N18 1.89 Å | 1.76 |
| 4 | C1-O2-C3-C4 -1°; C5-C6-N7-S8 27°; C6-N7-S8-O9 -55°; N7-S8-C11-N12 -153°; C6-C16-C17-N18 50°; hydrogen bond N7-H···N18 1.86 Å | 2.00 |
| 5 | C1-O2-C3-C4 0°; C5-C6-N7-S8 13°; C6-N7-S8-O9 -49°; N7-S8-C11-N12 -165°; C6-C16-C17-N18 53°; hydrogen bond N7-H···N18 1.88 Å | 2.00 |

COc1ccc(Nc2ccccn2)s1:

| conformer | shape | energy above the lowest (kcal/mol) |
| --- | --- | --- |
| 1 | C1-O2-C3-C4 0°; C5-C6-N7-C8 106°; C6-N7-C8-C9 -19° | 0.00 |
| 2 | C1-O2-C3-C4 176°; C5-C6-N7-C8 -104°; C6-N7-C8-C9 18° | 0.65 |
| 3 | C1-O2-C3-C4 -1°; C5-C6-N7-C8 179°; C6-N7-C8-C9 -178° | 1.81 |

COc1ccc(Nc2ccncc2)c2c(O)cccc12:

| conformer | shape | energy above the lowest (kcal/mol) |
| --- | --- | --- |
| 1 | C1-O2-C3-C4 2°; C5-C6-N7-C8 -77°; C6-N7-C8-C9 153°; C14-C15-O16-H31 1° | 0.00 |
| 2 | C1-O2-C3-C4 0°; C5-C6-N7-C8 48°; C6-N7-C8-C9 2°; C14-C15-O16-H31 -179° | 3.16 |
| 3 | C1-O2-C3-C4 -92°; C5-C6-N7-C8 -78°; C6-N7-C8-C9 -27°; C14-C15-O16-H31 1° | 3.41 |

COc1ccc(OC(=O)[C@]2(N)NCS[C@H]3CCCC[C@@H]32)cn1:

| conformer | shape | energy above the lowest (kcal/mol) |
| --- | --- | --- |
| 1 | C1-O2-C3-C4 180°; C5-C6-O7-C8 -68°; C6-O7-C8-O9 0°; O7-C8-C10-N11 -7°; C8-C10-N11-H28 60°; C8 on C10 axial; N11 on C10 equatorial; C16 on C15 equatorial; C19 on C20 equatorial; S14 on C15 equatorial; C10 on C20 equatorial | 0.00 |
| 2 | C1-O2-C3-C4 180°; C5-C6-O7-C8 -105°; C6-O7-C8-O9 2°; O7-C8-C10-N11 178°; C8-C10-N11-H28 65° | 0.54 |
| 3 | C1-O2-C3-C4 179°; C5-C6-O7-C8 -115°; C6-O7-C8-O9 -4°; O7-C8-C10-N11 167°; C8-C10-N11-H28 -58° | 2.41 |
| 4 | C1-O2-C3-C4 -179°; C5-C6-O7-C8 71°; C6-O7-C8-O9 0°; O7-C8-C10-N11 -19°; C8-C10-N11-H28 -57° | 2.43 |
| 5 | C1-O2-C3-C4 -180°; C5-C6-O7-C8 174°; C6-O7-C8-O9 4°; O7-C8-C10-N11 -22°; C8-C10-N11-H28 -58°; hydrogen bond N12-H···O9 2.21 Å | 3.77 |

COc1ccc(OC(=O)[C@]2(N)NCS[C@@H]3CCCC[C@H]32)cn1:

| conformer | shape | energy above the lowest (kcal/mol) |
| --- | --- | --- |
| 1 | C1-O2-C3-C4 -180°; C5-C6-O7-C8 66°; C6-O7-C8-O9 1°; O7-C8-C10-N11 172°; C8-C10-N11-H28 50° | 0.00 |
| 2 | C1-O2-C3-C4 179°; C5-C6-O7-C8 -123°; C6-O7-C8-O9 -1°; O7-C8-C10-N11 171°; C8-C10-N11-H28 -58° | 0.02 |
| 3 | C1-O2-C3-C4 180°; C5-C6-O7-C8 -63°; C6-O7-C8-O9 2°; O7-C8-C10-N11 -17°; C8-C10-N11-H28 52° | 0.63 |
| 4 | C1-O2-C3-C4 179°; C5-C6-O7-C8 -67°; C6-O7-C8-O9 1°; O7-C8-C10-N11 -175°; C8-C10-N11-H28 -166° | 2.05 |
| 5 | C1-O2-C3-C4 -179°; C5-C6-O7-C8 59°; C6-O7-C8-O9 2°; O7-C8-C10-N11 -22°; C8-C10-N11-H28 -102° | 2.98 |